# Calculated conformers (isolated molecules, atoms numbered as in the SMILES, hydrogens last, from a machine-learned potential, ±0.4 kJ/mol)

## OB(O)OC[C@@H]1CCC[C@@H]2C[C@H](O)[C@@H]2[C@H]1Cc1ccsn1

| conformer | shape | ΔE (kJ/mol) |
| --- | --- | --- |
| 1 | H22-O1-B2-O3 178°; O1-B2-O3-H23 0°; O1-B2-O4-C5 -1°; B2-O4-C5-C6 -179°; O4-C5-C6-C7 63° | 0.0 |
| 2 | H22-O1-B2-O3 -179°; O1-B2-O3-H23 180°; O1-B2-O4-C5 1°; B2-O4-C5-C6 -180°; O4-C5-C6-C7 -61° | 17.3 |

## OB(O)OC[C@@H]1CCC[C@@H]2C[C@H](O)[C@H]2[C@H]1Cc1ccsn1

| conformer | shape | ΔE (kJ/mol) |
| --- | --- | --- |
| 1 | H22-O1-B2-O3 0°; O1-B2-O3-H23 -179°; O1-B2-O4-C5 0°; B2-O4-C5-C6 136°; O4-C5-C6-C7 -69°; hydrogen bond O13-H···N21 2.21 Å | 0.0 |
| 2 | H22-O1-B2-O3 2°; O1-B2-O3-H23 -177°; O1-B2-O4-C5 5°; B2-O4-C5-C6 74°; O4-C5-C6-C7 -172° | 17.8 |
| 3 | H22-O1-B2-O3 -2°; O1-B2-O3-H23 -5°; O1-B2-O4-C5 174°; B2-O4-C5-C6 -85°; O4-C5-C6-C7 -67° | 31.9 |
| 4 | H22-O1-B2-O3 -1°; O1-B2-O3-H23 0°; O1-B2-O4-C5 0°; B2-O4-C5-C6 -157°; O4-C5-C6-C7 -161° | 46.7 |